Heats of reaction, computed (isolated molecules, 298.15 K, from a machine-learned potential, ±3 kJ/mol)

reaction: reaction enthalpy (kJ/mol)
CC(C)(C)C1CCNC1 + C (methane) = CC(C)C (isobutane) + CC1CCNC1: 17
CC(C)(C)C1CCNC1 + ClCl (chlorine) = CC(C)(C)C1CNC(Cl)C1 + Cl (hydrogen chloride): -158
CC(C)(C)C1CCNC1 + ClCl (chlorine) = CC(C)(C)C1CCNC1Cl + Cl (hydrogen chloride): -156
COC(=O)COC(=O)NCOC(C)=O + ClCl (chlorine) = COC(=O)C(Cl)OC(=O)NCOC(C)=O + Cl (hydrogen chloride): -103
COC(=O)COC(=O)NCOC(C)=O + O (water) = CC(=O)OCN + COC(=O)COC(=O)O: 36
COC(=O)COC(=O)NCOC(C)=O + O (water) = CC(=O)OCNC(=O)O + COC(=O)CO: 5
COC(=O)COC(=O)NCOC(C)=O + O (water) = CC(=O)O (acetic acid) + COC(=O)COC(=O)NCO: 14
NCc1ccccc1N + ClCl (chlorine) = Nc1ccccc1C(N)Cl + Cl (hydrogen chloride): -140
NCc1ccccc1N + ClCl (chlorine) = NCc1cc(Cl)ccc1N + Cl (hydrogen chloride): -123
NCc1ccccc1N + C (methane) = CN (methylamine) + Cc1ccccc1N: 28
NCc1ccccc1N + ClCl (chlorine) = NCc1c(N)cccc1Cl + Cl (hydrogen chloride): -122
NCc1ccc2ccc(CN)nc2c1 + ClCl (chlorine) = NCc1cc(Cl)c2ccc(CN)nc2c1 + Cl (hydrogen chloride): -123
NCc1ccc2ccc(CN)nc2c1 + ClCl (chlorine) = NCc1ccc2cc(Cl)c(CN)cc2n1 + Cl (hydrogen chloride): -124
NCc1ccc2ccc(CN)nc2c1 + ClCl (chlorine) = NCc1ccc2ccc(C(N)Cl)nc2c1 + Cl (hydrogen chloride): -144
NCc1ccc2ccc(CN)nc2c1 + O[N+](=O)[O-] (nitric acid) = NCc1ccc2c([N+](=O)[O-])cc(CN)nc2c1 + O (water): -107